Calculated conformers (gas phase, atoms numbered as in the SMILES, hydrogens last, ±0.4 kJ/mol)

CC[C@H](N)N([C@@H]1C[C@H](O)O[C@]1(C)C(=O)S)[C@@H]1C[C@H](F)CS1

| conformer | shape | ΔE (kJ/mol) |
| --- | --- | --- |
| 1 | C1-C2-C3-N4 -176°; C2-C3-N4-H28 179°; C2-C3-N5-C6 66°; C3-N5-C6-C7 -125°; C7-C8-O9-H34 -171°; hydrogen bond N4-H···O14 2.27 Å | 0.00 |
| 2 | C1-C2-C3-N4 -63°; C2-C3-N4-H28 -178°; C2-C3-N5-C6 66°; C3-N5-C6-C7 -113°; C7-C8-O9-H34 177° | 10.34 |
| 3 | C1-C2-C3-N4 -74°; C2-C3-N4-H28 -62°; C2-C3-N5-C6 -149°; C3-N5-C6-C7 -139°; C7-C8-O9-H34 178° | 19.82 |
| 4 | C1-C2-C3-N4 -63°; C2-C3-N4-H28 33°; C2-C3-N5-C6 -155°; C3-N5-C6-C7 29°; C7-C8-O9-H34 -70°; hydrogen bond O9-H···N4 1.81 Å | 22.00 |
| 5 | C1-C2-C3-N4 -63°; C2-C3-N4-H28 163°; C2-C3-N5-C6 88°; C3-N5-C6-C7 -28°; C7-C8-O9-H34 169° | 23.81 |

C[S@](=O)C/N=C/CCl

| conformer | shape | ΔE (kJ/mol) |
| --- | --- | --- |
| 1 | C1-S2-C4-N5 59°; S2-C4-N5-C6 82°; N5-C6-C7-Cl8 -123° | 0.00 |
| 2 | C1-S2-C4-N5 55°; S2-C4-N5-C6 81°; N5-C6-C7-Cl8 122° | 5.27 |
| 3 | C1-S2-C4-N5 177°; S2-C4-N5-C6 -88°; N5-C6-C7-Cl8 126° | 6.62 |
| 4 | C1-S2-C4-N5 -62°; S2-C4-N5-C6 -109°; N5-C6-C7-Cl8 -123° | 9.87 |